Calculated enthalpies of isomers (isolated molecules, 298.15 K)

C6H10N2 (±0.8 kJ/mol)

isomer: ΔH relative to the lowest isomer listed (kJ/mol)
CN(C)C/C=C\C#N: 0.0
CN(C)C/C=C/C#N: 0.7

C7H7NO2 (±0.8 kJ/mol)

N#C/C=C\C=C\CC(=O)O: 0.0
N#C/C=C/C=C/CC(=O)O: 2.4
N#C/C=C/C=C\CC(=O)O: 7.9
N#C/C=C\C=C/CC(=O)O: 8.8

C5H13NOS2 (±0.8 kJ/mol)

CSC[C@H](CN)[S@](C)=O: 0.0
CSC[C@H](CN)[S@@](C)=O: 3.2

C8H17NO2S (±2 kJ/mol)

CSCNC(=O)OCC(C)(C)C: 0.0
CS[C@H](CO)C(=O)NCC(C)C: 27.2
C[S@](=O)CC(=N)OCC(C)(C)C: 142.1
C=CC[C@H](CN)CCS(C)(=O)=O: 159.7
CS(=O)(=O)C[C@H](CN)C1CCC1: 169.6

C10H20S2 (±0.9 kJ/mol)

CS[C@H]1CCCS[C@H]1C(C)(C)C: 0.0
CS[C@H]1CCCS[C@@H]1C(C)(C)C: 8.4

C13H22OS (±1 kJ/mol)

C1CC[C@H]2[C@H](C1)CCC[C@H]1COCS[C@H]12: 0.0
C1CC[C@H]2[C@H](C1)CCC[C@H]1COCS[C@@H]12: 14.1
C1CC[C@H]2[C@H](C1)CCC[C@@H]1COCS[C@@H]12: 16.0
C1CC[C@H]2[C@H](C1)CCC[C@@H]1COCS[C@H]12: 16.2